Computed proton affinities (gas phase, 298.15 K, machine-learned potential, ±0.02 eV)

COc1cc(CN)no1

ion formed	atom	proton affinity (eV)
COc1cc(CN)[nH+]o1	N	9.577
C[OH+]c1cc(CN)no1	O	7.477

COc1cc(Cl)no1

ion formed	atom	proton affinity (eV)
COc1cc(Cl)[nH+]o1	N	8.945
C[OH+]c1cc(Cl)no1	O	7.102

COc1cc(N)no1

ion formed	atom	proton affinity (eV)
COc1cc(N)[nH+]o1	N	9.541
COc1cc([NH3+])no1	N	8.773
C[OH+]c1cc(N)no1	O	7.456

COc1cc(N)on1

ion formed	atom	proton affinity (eV)
COc1cc(N)o[nH+]1	N	9.516
COc1cc([NH3+])on1	N	8.393
C[OH+]c1cc(N)on1	O	7.774

COc1cc(S)no1

ion formed	atom	proton affinity (eV)
COc1cc(S)[nH+]o1	N	9.143
COc1cc([SH2+])no1	S	7.783
C[OH+]c1cc(S)no1	O	7.268

COc1cc(SC)no1

ion formed	atom	proton affinity (eV)
COc1cc(SC)[nH+]o1	N	9.316
COc1cc([SH+]C)no1	S	8.320
C[OH+]c1cc(SC)no1	O	7.390

CSc1cc(Br)no1

ion formed	atom	proton affinity (eV)
CSc1cc(Br)[nH+]o1	N	8.972
C[SH+]c1cc(Br)no1	S	7.923

CSc1cc(Br)on1

ion formed	atom	proton affinity (eV)
CSc1cc(Br)o[nH+]1	N	8.927
C[SH+]c1cc(Br)on1	S	8.046

CSc1cc(C#N)no1

ion formed	atom	proton affinity (eV)
CSc1cc(C#N)[nH+]o1	N	8.525
CSc1cc(C#[NH+])no1	N	8.028
C[SH+]c1cc(C#N)no1	S	7.625

CSc1cc(C#N)on1

ion formed	atom	proton affinity (eV)
CSc1cc(C#N)o[nH+]1	N	8.508
CSc1cc(C#[NH+])on1	N	7.858
C[SH+]c1cc(C#N)on1	S	7.723

CSc1cc(O)no1

ion formed	atom	proton affinity (eV)
C[SH+]c1cc(O)no1	S	8.063
CSc1cc([OH2+])no1	O	7.176

Cc1cc(C(C)C)no1

ion formed	atom	proton affinity (eV)
Cc1cc(C(C)C)[nH+]o1	N	9.364